Conformers, calculated (gas phase, atoms numbered as in the SMILES, hydrogens last, machine-learned potential, ±0.4 kJ/mol):

COC(=O)c1cccc(/C=C/CC(F)(F)F)c1:

conformer: shape | energy above the lowest (kJ/mol)
- 1: C1-O2-C3-O4 0°; O2-C3-C5-C6 1°; C8-C9-C10-C11 12°; C10-C11-C12-C13 118°; C11-C12-C13-F14 -62° | 0.00
- 2: C1-O2-C3-O4 0°; O2-C3-C5-C6 -1°; C8-C9-C10-C11 8°; C10-C11-C12-C13 -121°; C11-C12-C13-F14 -178° | 0.18
- 3: C1-O2-C3-O4 0°; O2-C3-C5-C6 -3°; C8-C9-C10-C11 167°; C10-C11-C12-C13 117°; C11-C12-C13-F14 178° | 0.23
- 4: C1-O2-C3-O4 0°; O2-C3-C5-C6 178°; C8-C9-C10-C11 167°; C10-C11-C12-C13 -119°; C11-C12-C13-F14 -179° | 0.43
- 5: C1-O2-C3-O4 0°; O2-C3-C5-C6 -178°; C8-C9-C10-C11 -166°; C10-C11-C12-C13 -119°; C11-C12-C13-F14 -59° | 0.45

COC(=O)c1cccc(/C=C\CN)c1:

- 1: C1-O2-C3-O4 1°; O2-C3-C5-C6 -179°; C8-C9-C10-C11 40°; C10-C11-C12-N13 140°; C11-C12-N13-H25 176° | 0.00
- 2: C1-O2-C3-O4 0°; O2-C3-C5-C6 1°; C8-C9-C10-C11 -141°; C10-C11-C12-N13 -113°; C11-C12-N13-H25 64° | 0.17
- 3: C1-O2-C3-O4 1°; O2-C3-C5-C6 -178°; C8-C9-C10-C11 -141°; C10-C11-C12-N13 -108°; C11-C12-N13-H25 -61° | 1.59
- 4: C1-O2-C3-O4 0°; O2-C3-C5-C6 -180°; C8-C9-C10-C11 44°; C10-C11-C12-N13 -116°; C11-C12-N13-H25 63° | 2.49
- 5: C1-O2-C3-O4 0°; O2-C3-C5-C6 1°; C8-C9-C10-C11 43°; C10-C11-C12-N13 -116°; C11-C12-N13-H25 -179° | 2.58

COC(=O)c1cccc(/C=C/CS(C)(=O)=O)c1:

- 1: C1-O2-C3-O4 -1°; O2-C3-C5-C6 0°; C8-C9-C10-C11 -13°; C10-C11-C12-S13 -116°; C11-C12-S13-C14 66° | 0.00
- 2: C1-O2-C3-O4 0°; O2-C3-C5-C6 -180°; C8-C9-C10-C11 4°; C10-C11-C12-S13 116°; C11-C12-S13-C14 -65° | 0.73
- 3: C1-O2-C3-O4 0°; O2-C3-C5-C6 179°; C8-C9-C10-C11 -15°; C10-C11-C12-S13 -116°; C11-C12-S13-C14 65° | 0.74
- 4: C1-O2-C3-O4 0°; O2-C3-C5-C6 -179°; C8-C9-C10-C11 -169°; C10-C11-C12-S13 -115°; C11-C12-S13-C14 64° | 1.14
- 5: C1-O2-C3-O4 0°; O2-C3-C5-C6 0°; C8-C9-C10-C11 173°; C10-C11-C12-S13 -118°; C11-C12-S13-C14 64° | 1.59

COC(=O)c1cccc(/C=C/CSC)c1:

- 1: C1-O2-C3-O4 0°; O2-C3-C5-C6 0°; C8-C9-C10-C11 -12°; C10-C11-C12-S13 -112°; C11-C12-S13-C14 67° | 0.00
- 2: C1-O2-C3-O4 0°; O2-C3-C5-C6 179°; C8-C9-C10-C11 -14°; C10-C11-C12-S13 -112°; C11-C12-S13-C14 67° | 0.43
- 3: C1-O2-C3-O4 0°; O2-C3-C5-C6 2°; C8-C9-C10-C11 -170°; C10-C11-C12-S13 -112°; C11-C12-S13-C14 66° | 0.50
- 4: C1-O2-C3-O4 0°; O2-C3-C5-C6 1°; C8-C9-C10-C11 -165°; C10-C11-C12-S13 113°; C11-C12-S13-C14 -65° | 0.51
- 5: C1-O2-C3-O4 0°; O2-C3-C5-C6 180°; C8-C9-C10-C11 11°; C10-C11-C12-S13 -112°; C11-C12-S13-C14 66° | 0.59

COC/C=C/c1cccc(C(=O)O)c1:

- 1: C1-O2-C3-C4 -179°; O2-C3-C4-C5 1°; C4-C5-C6-C7 -171°; C9-C10-C11-O12 180°; C10-C11-O13-H25 180° | 0.00
- 2: C1-O2-C3-C4 -177°; O2-C3-C4-C5 1°; C4-C5-C6-C7 12°; C9-C10-C11-O12 -180°; C10-C11-O13-H25 -180° | 1.15

COC/C=C/c1cccc(C(C)C)c1:

- 1: C1-O2-C3-C4 70°; O2-C3-C4-C5 -122°; C4-C5-C6-C7 7°; C9-C10-C11-C12 119° | 0.00
- 2: C1-O2-C3-C4 -71°; O2-C3-C4-C5 123°; C4-C5-C6-C7 -178°; C9-C10-C11-C12 -116° | 0.13
- 3: C1-O2-C3-C4 68°; O2-C3-C4-C5 -122°; C4-C5-C6-C7 -164°; C9-C10-C11-C12 -114° | 0.14
- 4: C1-O2-C3-C4 179°; O2-C3-C4-C5 -1°; C4-C5-C6-C7 -10°; C9-C10-C11-C12 -122° | 1.22
- 5: C1-O2-C3-C4 178°; O2-C3-C4-C5 -1°; C4-C5-C6-C7 167°; C9-C10-C11-C12 61° | 1.33